# Computed reaction thermochemistry (gas phase, 298.15 K, ±0.6 kcal/mol)

reaction: type, heat of reaction (kcal/mol), Gibbs energy of reaction (kcal/mol)
N#CC(N)(C#N)CCl + ClCl ⇌ N#CC(N)(C#N)C(Cl)Cl + Cl: chlorination of a saturated carbon, -23.6, -22.9
N#CC(N)(C#N)CCl + O ⇌ N#CC(N)(CCl)C(N)=O: addition of water to the C≡N bond, -26.6, -14.9
N#CC(N)(C#N)CCl + C ⇌ CCCl + N#CC(N)C#N: exchange of groups with methane, 3.3, 0.8
N#CC(N)(C#N)CCl + C ⇌ CC(N)(C#N)C#N + CCl: exchange of groups with methane, 0.9, -0.5